Computed forces (kJ/mol/Å, ±0.9) and positions (Å), a distorted molecule. Atoms in the order of the SMILES, hydrogens last

CC#C/C=C\OCC:

Energy above the relaxed shape: 800.7 kJ/mol

atom Fx Fy Fz x y z
C1 66.9 98.1 -1472.6 -0.399 -3.335 0.390
C2 804.8 1378.9 94.8 0.371 -2.247 0.557
C3 -498.7 -1161.4 -69.8 1.002 -0.951 0.647
C4 246.5 -1131.2 321.7 1.840 0.142 0.928
C5 -417.0 984.8 -318.4 1.437 1.242 0.717
O6 -178.8 -285.7 -135.2 0.519 1.984 0.095
C7 414.9 532.6 -372.3 -0.582 1.119 -0.439
C8 -420.8 484.4 247.1 -1.359 2.056 -1.154
H9 -136.1 8.8 86.9 -1.192 -3.141 -0.313
H10 -215.9 -683.0 1176.3 -0.428 -3.740 1.160
H11 -24.1 176.4 189.6 0.078 -4.181 -0.400
H12 -47.2 -31.7 -108.3 2.689 0.066 1.648
H13 506.6 496.3 215.3 2.084 1.923 0.829
H14 192.8 -194.6 -204.1 -0.313 0.358 -1.052
H15 -380.0 -322.8 647.4 -0.842 0.677 0.339
H16 105.7 -16.7 56.1 -1.087 2.622 -2.045
H17 211.0 -172.5 -259.6 -1.932 2.879 -0.251
H18 -230.7 -160.7 -94.8 -2.273 1.680 -1.415